**Computed conformers (isolated molecules, atoms numbered as in the SMILES, hydrogens last, from a machine-learned potential, ±0.004 eV)**

CC(=O)N[C@]12C[C@@H](OCc3ccnnc3)CS[C@@H]1C[C@H](N)N2:

conformer	shape	energy above the lowest (eV)
1	C1-C2-N4-C5 175°; C2-N4-C5-C6 -65°; C6-C7-O8-C9 -68°; C7-O8-C9-C10 -60°; O8-C9-C10-C11 -65°; N4 on C5 axial; N22 on C5 equatorial; O8 on C7 equatorial; C19 on C18 equatorial	0.000
2	C1-C2-N4-C5 -172°; C2-N4-C5-C6 -77°; C6-C7-O8-C9 -61°; C7-O8-C9-C10 -54°; O8-C9-C10-C11 114°; N4 on C5 axial; N22 on C5 equatorial; O8 on C7 equatorial; C19 on C18 equatorial; hydrogen bond N22-H···O3 2.21 Å	0.028
3	C1-C2-N4-C5 -177°; C2-N4-C5-C6 -74°; C6-C7-O8-C9 -68°; C7-O8-C9-C10 -59°; O8-C9-C10-C11 -68°; N4 on C5 axial; N22 on C5 equatorial; O8 on C7 equatorial; C19 on C18 equatorial; hydrogen bond N22-H···O3 2.20 Å	0.033
4	C1-C2-N4-C5 180°; C2-N4-C5-C6 -72°; C6-C7-O8-C9 -139°; C7-O8-C9-C10 63°; O8-C9-C10-C11 38°; N4 on C5 axial; N22 on C5 equatorial; O8 on C7 equatorial; C19 on C18 equatorial; hydrogen bond N22-H···O3 2.22 Å	0.070
5	C1-C2-N4-C5 172°; C2-N4-C5-C6 -64°; C6-C7-O8-C9 -64°; C7-O8-C9-C10 99°; O8-C9-C10-C11 25°; N4 on C5 axial; N22 on C5 equatorial; O8 on C7 equatorial; C19 on C18 equatorial	0.146

CC(=O)N[C@]12C[C@H]1[C@H]1CCCC[C@]1(C)[C@@H](Br)C2:

conformer	shape	energy above the lowest (eV)
1	C1-C2-N4-C5 175°; C2-N4-C5-C6 144°	0.000
2	C1-C2-N4-C5 -177°; C2-N4-C5-C6 -78°	0.096
3	C1-C2-N4-C5 -8°; C2-N4-C5-C6 144°	0.122
4	C1-C2-N4-C5 9°; C2-N4-C5-C6 -78°	0.141